# Effects of one substituent, computed (isolated molecules, 298.15 K, ±0.5 kcal/mol)

## Bond dissociation enthalpy

substituent      molecule          product                    bond dissociation enthalpy (kcal/mol)
acetamido        C#CCC(O)CNC(C)=O  C#CCC(O)[CH]NC(C)=O + [H]  94.5
carboxy          C#CCC(O)CC(=O)O   C#CCC(O)[CH]C(=O)O + [H]   96.6
methoxycarbonyl  C#CCC(O)CC(=O)OC  C#CCC(O)[CH]C(=O)OC + [H]  98.0
allyl            C#CCC(O)CCC=C     C#CCC(O)[CH]CC=C + [H]     100.9
H                C#CCC(C)O         C#CCC([CH2])O + [H]        103.0

substituent  molecule                 product                           bond dissociation enthalpy (kcal/mol)
vinyl        C=CCNC(=O)NCC(N)=O       C=C[CH]NC(=O)NCC(N)=O + [H]       80.4
phenyl       NC(=O)CNC(=O)NCc1ccccc1  NC(=O)CNC(=O)N[CH]c1ccccc1 + [H]  83.1
carboxy      NC(=O)CNC(=O)NCC(=O)O    NC(=O)CNC(=O)N[CH]C(=O)O + [H]    83.5
carbamoyl    NC(=O)CNC(=O)NCC(N)=O    NC(=O)[CH]NC(=O)NCC(N)=O + [H]    84.3
mercapto     NC(=O)CNC(=O)NCS         NC(=O)CNC(=O)N[CH]S + [H]         90.8

## Hydrogenation of the C#C bond to C=C with [H][H]

substituent     molecule          product           reaction enthalpy (kcal/mol)
chloromethyl    CCC#CCCl          CCC=CCCl          -41.6
H               C#CCC             C=CCC             -39.8
2-oxopropyl     CCC#CCC(C)=O      CCC=CCC(C)=O      -39.1
ethyl           CCC#CCC           CCC=CCC           -38.5
trimethylsilyl  CCC#C[Si](C)(C)C  CCC=C[Si](C)(C)C  -30.5